**Electron affinities of radicals, computed (isolated molecules, 298.15 K, ±0.5 kcal/mol)**

| radical | anion | electron affinity (kcal/mol) |
| --- | --- | --- |
| CN(C)c1ccc(C[O])[nH]1 | CN(C)c1ccc(C[O-])[nH]1 | 52.8 |
| CN(C)C1=CC=C(CO)[N]1 | CN(C)c1ccc(CO)[n-]1 | 39.3 |